Vibrations, calculated (gas phase, harmonic):

**c1cc2cnnc(Cc3ccnnc3)c2cn1, C12H9N5**

Vibrational wavenumbers, cm⁻¹: 20, 36, 54, 121, 163, 178, 236, 272, 318, 377, 396, 427, 451, 458, 509, 532, 532, 598, 651, 677, 710, 752, 774, 815, 820, 832, 844, 880, 913, 939, 944, 948, 955, 1001, 1002, 1006, 1020, 1055, 1072, 1108, 1118, 1162, 1180, 1214, 1242, 1254, 1302, 1311, 1324, 1328, 1364, 1389, 1409, 1429, 1451, 1482, 1487, 1519, 1582, 1596, 1624, 1631, 1658, 3062, 3115, 3166, 3172, 3173, 3186, 3189, 3201, 3205
Zero-point energy: 122.8 kcal/mol
Entropy at 298.15 K (vibrations below 60 cm^-1 counted as 60): 467.0 J/(mol K)
Rotational constants (GHz): 0.852, 0.339, 0.279

**c1cc2cnncc2[nH]1, C6H5N3**

Vibrational wavenumbers, cm⁻¹: 205, 223, 390, 423, 448, 569, 615, 621, 630, 749, 798, 802, 883, 905, 918, 924, 948, 994, 1089, 1114, 1220, 1246, 1290, 1307, 1321, 1423, 1461, 1506, 1536, 1601, 1644, 3181, 3186, 3259, 3276, 3687
Zero-point energy: 66.3 kcal/mol
Entropy at 298.15 K (vibrations below 60 cm^-1 counted as 60): 328.7 J/(mol K)
Rotational constants (GHz): 4.165, 1.650, 1.182

**c1cc2cnncc2cc1N[C@@H]1CS[C@@H]2S[C@@H]3CCC[C@]213, C16H17N3S2**

Vibrational wavenumbers, cm⁻¹: 27, 40, 68, 96, 122, 131, 156, 174, 180, 209, 257, 273, 294, 316, 338, 384, 400, 416, 445, 474, 489, 504, 529, 547, 559, 579, 616, 630, 667, 676, 688, 735, 750, 756, 790, 801, 813, 817, 830, 844, 858, 864, 900, 918, 923, 953, 958, 959, 968, 981, 982, 991, 1027, 1040, 1071, 1078, 1111, 1150, 1167, 1169, 1184, 1204, 1213, 1219, 1229, 1246, 1252, 1264, 1280, 1286, 1297, 1303, 1314, 1318, 1328, 1332, 1342, 1387, 1394, 1431, 1450, 1468, 1481, 1492, 1505, 1510, 1520, 1555, 1612, 1627, 1670, 3026, 3045, 3059, 3061, 3074, 3087, 3105, 3110, 3123, 3128, 3145, 3158, 3162, 3172, 3192, 3194, 3543
Zero-point energy: 192.4 kcal/mol
Entropy at 298.15 K (vibrations below 60 cm^-1 counted as 60): 549.9 J/(mol K)
Rotational constants (GHz): 0.568, 0.141, 0.138

**c1cc2cnncc2cc1N[C@@H]1CS[C@H]2S[C@@H]3CCC[C@@]213, C16H17N3S2**

Vibrational wavenumbers, cm⁻¹: 27, 34, 52, 77, 101, 142, 170, 178, 195, 220, 254, 276, 301, 331, 358, 369, 396, 406, 463, 472, 483, 529, 544, 554, 574, 581, 614, 667, 675, 676, 711, 717, 742, 763, 790, 818, 829, 840, 848, 852, 876, 886, 898, 924, 928, 949, 959, 962, 970, 980, 981, 981, 1000, 1048, 1062, 1086, 1101, 1119, 1158, 1168, 1181, 1204, 1206, 1209, 1229, 1246, 1247, 1264, 1275, 1284, 1286, 1298, 1314, 1328, 1335, 1338, 1349, 1357, 1365, 1428, 1446, 1467, 1471, 1480, 1489, 1506, 1507, 1553, 1613, 1630, 1672, 3033, 3044, 3051, 3054, 3060, 3083, 3098, 3104, 3107, 3117, 3131, 3158, 3162, 3171, 3192, 3196, 3565
Zero-point energy: 192.4 kcal/mol
Entropy at 298.15 K (vibrations below 60 cm^-1 counted as 60): 550.7 J/(mol K)
Rotational constants (GHz): 0.679, 0.122, 0.120

**c1cc2cnncc2cn1, C7H5N3**

Vibrational wavenumbers, cm⁻¹: 163, 173, 344, 368, 441, 483, 509, 535, 675, 679, 810, 824, 826, 827, 924, 944, 949, 971, 977, 1001, 1058, 1173, 1231, 1286, 1297, 1332, 1338, 1372, 1431, 1462, 1513, 1590, 1628, 1664, 3162, 3171, 3173, 3188, 3205
Zero-point energy: 69.6 kcal/mol
Entropy at 298.15 K (vibrations below 60 cm^-1 counted as 60): 342.0 J/(mol K)
Rotational constants (GHz): 3.381, 1.247, 0.911

**c1cc2cnncc2nc1SCC1CCCC1, C13H15N3S**

Vibrational wavenumbers, cm⁻¹: 14, 35, 38, 46, 96, 142, 160, 172, 216, 257, 295, 352, 371, 387, 412, 450, 475, 535, 542, 548, 607, 633, 658, 693, 754, 782, 809, 814, 819, 836, 855, 890, 902, 913, 926, 952, 960, 961, 973, 983, 996, 1012, 1046, 1089, 1123, 1130, 1154, 1168, 1207, 1208, 1226, 1252, 1274, 1294, 1295, 1300, 1303, 1320, 1327, 1340, 1349, 1359, 1389, 1392, 1401, 1447, 1459, 1491, 1493, 1494, 1501, 1523, 1582, 1627, 1648, 3017, 3040, 3043, 3047, 3058, 3059, 3094, 3097, 3104, 3117, 3121, 3164, 3186, 3187, 3204
Zero-point energy: 164.4 kcal/mol
Entropy at 298.15 K (vibrations below 60 cm^-1 counted as 60): 512.9 J/(mol K)
Rotational constants (GHz): 0.772, 0.236, 0.197